Calculated enthalpies of homolysis of CC(=O)OC=CO (gas phase, 298.15 K, machine-learned potential, ±0.019 eV):

bond  radicals formed                          enthalpy of homolysis (eV)
C-O   C[C]=O (acetyl radical) + [O]C=CO        2.787
O-H   CC(=O)OC=C[O] + [H] (hydrogen atom)      3.542
C-C   [CH3] (methyl radical) + O=[C]OC=CO      4.123
C-H   [CH2]C(=O)OC=CO + [H] (hydrogen atom)    4.260
C-O   CC([O])=O + [CH]=CO                      4.364
C-H   CC(=O)OC=[C]O + [H] (hydrogen atom)      4.771
C-O   [CH]=COC(C)=O + [OH] (hydroxyl radical)  4.815
C-H   CC(=O)O[C]=CO + [H] (hydrogen atom)      5.000